Electron affinities of radicals (computed, isolated molecules, 298.15 K, from a machine-learned potential, ±0.5 kcal/mol)

| radical | anion | electron affinity (kcal/mol) |
| --- | --- | --- |
| C=CC(CC)NC=C[CH]C#N | C=CC(CC)NC=C[CH-]C#N | 33.4 |
| C=CC(CC(C)=O)[N]C=COC(C)=O | C=CC(CC(C)=O)[N-]C=COC(C)=O | 40.5 |
| C=CC(CCl)[N]C=Cc1ccc(OC)cc1 | C=CC(CCl)[N-]C=Cc1ccc(OC)cc1 | 41.0 |
| C=CC(CC)[N]C=CCC#N | C=CC(CC)[N-]C=CCC#N | 41.9 |
| C=CC(CCl)[N]C=C[Si](C)(C)C | C=CC(CCl)[N-]C=C[Si](C)(C)C | 47.3 |
| [CH2]C(=O)OC=CNC(C=C)CC(C)=O | C=CC(CC(C)=O)NC=COC([CH2-])=O | 49.7 |
| C=CC(CCO)[N]C=COC(F)(F)F | C=CC(CCO)[N-]C=COC(F)(F)F | 52.8 |
| C=CC([CH]C(C)=O)NC=COC(C)=O | C=CC([CH-]C(C)=O)NC=COC(C)=O | 54.7 |
| [CH2]C(=O)CC(C=C)NC=COC(C)=O | C=CC(CC([CH2-])=O)NC=COC(C)=O | 56.4 |
| C=CC(CCl)[N]C=CC#N | C=CC(CCl)[N-]C=CC#N | 60.4 |
| C=CC(CF)[N]C=CC#N | C=CC(CF)[N-]C=CC#N | 61.1 |
| C=CC(CF)[N]C=CC(=O)O | C=CC(CF)[N-]C=CC(=O)O | 63.4 |
| C=CC(CF)NC=CC([O])=O | C=CC(CF)NC=CC(=O)[O-] | 83.4 |